Bonds broken and formed (calculated, isolated molecules, 298.15 K, bond dissociation enthalpies in kcal/mol, from a machine-learned potential, ±0.7 kcal/mol)

CC(=O)OCC(=O)ON=Cc1ccc(C#N)cc1 + Br (hydrogen bromide) → CBr (bromomethane) + N#Cc1ccc(C=NOC(=O)COC=O)cc1: ΔH 13.0 kcal/mol
  broken: C-C in CC(=O)OCC(=O)ON=Cc1ccc(C#N)cc1 96.5, Br-H in Br (hydrogen bromide) 87.2
  formed: C-Br in CBr (bromomethane) 70.2, C-H in N#Cc1ccc(C=NOC(=O)COC=O)cc1 100.5